Computed enthalpies of isomers (isolated molecules, 298.15 K, ±0.3 kcal/mol)

C18H23N3OS2:

| isomer | enthalpy above the lowest of these (kcal/mol) |
| --- | --- |
| C(#Cc1ccoc1)/N=N/[C@]12CNCS[C@@H]1C[C@H]1CCCSC[C@H]1C2 | 0.0 |
| C(#Cc1ccoc1)/N=N/[C@]12CNCS[C@@H]1C[C@@H]1CCCSC[C@H]1C2 | 1.3 |
| C(#Cc1ccoc1)/N=N/[C@]12CNCS[C@H]1C[C@@H]1CCCSC[C@H]1C2 | 6.2 |
| C(#Cc1ccoc1)/N=N\[C@]12CNCS[C@H]1C[C@@H]1CCCSC[C@H]1C2 | 9.0 |

C16H27NO4S3:

| isomer | enthalpy above the lowest of these (kcal/mol) |
| --- | --- |
| CO[C@H]1S[C@H]([N+](=O)[O-])[C@@H]2[C@H]3[C@H](CS)C[C@H](C)C[C@]3(CO)CC[C@@H]2S1 | 0.0 |
| CO[C@H]1S[C@H]([N+](=O)[O-])[C@@H]2[C@H]3[C@@H](CS)C[C@@H](C)C[C@]3(CO)CC[C@@H]2S1 | 6.0 |
| CO[C@H]1S[C@H]([N+](=O)[O-])[C@@H]2[C@@H]3[C@H](CS)C[C@@H](C)C[C@]3(CO)CC[C@@H]2S1 | 7.1 |
| CO[C@H]1S[C@H]([N+](=O)[O-])[C@H]2[C@H]3[C@@H](CS)C[C@@H](C)C[C@]3(CO)CC[C@@H]2S1 | 9.3 |